Bonds broken and formed (calculated, gas phase, 298.15 K, bond dissociation enthalpies in kcal/mol, ±0.5 kcal/mol)

NC(S)Cc1cccs1 + chlorine, ClCl → hydrogen chloride, Cl + NC(S)Cc1ccc(Cl)s1; broken H-C in NC(S)Cc1cccs1 117.7, Cl-Cl in chlorine, ClCl 57.8; formed H-Cl in hydrogen chloride, Cl 103.0, C-Cl in NC(S)Cc1ccc(Cl)s1 97.9; ΔH 175.5 - 200.9 = -25.4 kcal/mol